**Conformers (calculated, gas phase, atoms numbered as in the SMILES, hydrogens last, ±0.004 eV)**

Cc1ccc(/C=C/OCC(F)(F)F)cc1

conformer: shape | relative energy (eV)
1: C4-C5-C6-C7 -24°; C6-C7-O8-C9 -1°; C7-O8-C9-C10 -178°; O8-C9-C10-F11 -180° | 0.000
2: C4-C5-C6-C7 22°; C6-C7-O8-C9 175°; C7-O8-C9-C10 -86°; O8-C9-C10-F11 -59° | 0.059
3: C4-C5-C6-C7 24°; C6-C7-O8-C9 -162°; C7-O8-C9-C10 85°; O8-C9-C10-F11 58° | 0.059
4: C4-C5-C6-C7 30°; C6-C7-O8-C9 10°; C7-O8-C9-C10 -96°; O8-C9-C10-F11 65° | 0.060
5: C4-C5-C6-C7 20°; C6-C7-O8-C9 -152°; C7-O8-C9-C10 -175°; O8-C9-C10-F11 61° | 0.087

C1C[C@H]2CC[C@H]3OCO[C@H]3[C@@H]2C1

1: C2 on C3 equatorial; O7 on C6 axial; O9 on C10 equatorial; C12 on C11 equatorial | 0.000
2: differs in other angles | 0.106

FC/C=C/C=C/CF

1: F1-C2-C3-C4 -122°; C3-C4-C5-C6 180°; C5-C6-C7-F8 122° | 0.000
2: F1-C2-C3-C4 -1°; C3-C4-C5-C6 180°; C5-C6-C7-F8 0° | 0.002
3: F1-C2-C3-C4 122°; C3-C4-C5-C6 -32°; C5-C6-C7-F8 122° | 0.116
4: F1-C2-C3-C4 3°; C3-C4-C5-C6 37°; C5-C6-C7-F8 3° | 0.137

FC/C=C\C=C/CF

1: F1-C2-C3-C4 -133°; C3-C4-C5-C6 -180°; C5-C6-C7-F8 132° | 0.000
2: F1-C2-C3-C4 -128°; C3-C4-C5-C6 -177°; C5-C6-C7-F8 4° | 0.038
3: F1-C2-C3-C4 -134°; C3-C4-C5-C6 -55°; C5-C6-C7-F8 114° | 0.048
4: F1-C2-C3-C4 1°; C3-C4-C5-C6 180°; C5-C6-C7-F8 0° | 0.081
5: F1-C2-C3-C4 -133°; C3-C4-C5-C6 -52°; C5-C6-C7-F8 -14° | 0.142

FC/C=C\C=C\CF

1: F1-C2-C3-C4 -131°; C3-C4-C5-C6 -177°; C5-C6-C7-F8 0° | 0.000
2: F1-C2-C3-C4 -4°; C3-C4-C5-C6 179°; C5-C6-C7-F8 -122° | 0.033
3: F1-C2-C3-C4 90°; C3-C4-C5-C6 -40°; C5-C6-C7-F8 -2° | 0.082
4: F1-C2-C3-C4 -142°; C3-C4-C5-C6 -37°; C5-C6-C7-F8 121° | 0.092

O=C(O)[C@H]1C[C@H]([N+](=O)[O-])C(=O)O1

1: O1-C2-O3-H13 0°; O1-C2-C4-C5 -77°; C5-C6-N7-O8 137° | 0.000
2: O1-C2-O3-H13 2°; O1-C2-C4-C5 100°; C5-C6-N7-O8 -46° | 0.024
3: O1-C2-O3-H13 -3°; O1-C2-C4-C5 -11°; C5-C6-N7-O8 133° | 0.045
4: O1-C2-O3-H13 -179°; O1-C2-C4-C5 56°; C5-C6-N7-O8 127° | 0.071